Bond strengths of COc1cc2ccc(N)cc2o1 (calculated, gas phase, 298.15 K, ±2 kJ/mol)

| bond | radicals formed | bond dissociation enthalpy (kJ/mol) |
| --- | --- | --- |
| C-O | methyl radical ([CH3]) + Nc1ccc2cc([O])oc2c1 | 176 |
| N-H | COc1cc2ccc([NH])cc2o1 + hydrogen atom ([H]) | 365 |
| C-H | [CH2]Oc1cc2ccc(N)cc2o1 + hydrogen atom ([H]) | 415 |
| C-N | COc1cc2cc[c]cc2o1 + amino radical ([NH2]) | 432 |
| C-O | methoxy radical (C[O]) + Nc1ccc2c[c]oc2c1 | 460 |
| C-H | COc1cc2[c]cc(N)cc2o1 + hydrogen atom ([H]) | 474 |
| C-H | COc1cc2c[c]c(N)cc2o1 + hydrogen atom ([H]) | 475 |
| C-H | COc1cc2ccc(N)[c]c2o1 + hydrogen atom ([H]) | 484 |
| C-H | COc1[c]c2ccc(N)cc2o1 + hydrogen atom ([H]) | 506 |